Calculated bond lengths and angles of O=C(Nc1ccccc1)N[C@@H]1CC[C@H]2CCS[C@@H]2NC1 (isolated molecules, atoms numbered as in the SMILES, hydrogens last)

{"bond": "O1=C2", "length_angstrom": 1.220}
{"bond": "C2-N3", "length_angstrom": 1.364}
{"bond": "N3-C4", "length_angstrom": 1.401}
{"bond": "C4:C5", "length_angstrom": 1.400}
{"bond": "C5:C6", "length_angstrom": 1.387}
{"bond": "C6:C7", "length_angstrom": 1.391}
{"bond": "C7:C8", "length_angstrom": 1.389}
{"bond": "C8:C9", "length_angstrom": 1.392}
{"bond": "C2-N10", "length_angstrom": 1.393}
{"bond": "N10-C11", "length_angstrom": 1.467}
{"bond": "C11-C12", "length_angstrom": 1.547}
{"bond": "C12-C13", "length_angstrom": 1.529}
{"bond": "C13-C14", "length_angstrom": 1.526}
{"bond": "C14-C15", "length_angstrom": 1.521}
{"bond": "C15-C16", "length_angstrom": 1.526}
{"bond": "C16-S17", "length_angstrom": 1.827}
{"bond": "S17-C18", "length_angstrom": 1.822}
{"bond": "C18-N19", "length_angstrom": 1.457}
{"bond": "N19-C20", "length_angstrom": 1.466}
{"bond": "C9:C4", "length_angstrom": 1.396}
{"bond": "C20-C11", "length_angstrom": 1.534}
{"bond": "C18-C14", "length_angstrom": 1.522}

{"angle": "O1-C2-N3", "value_degrees": 125.3}
{"angle": "O1-C2-N10", "value_degrees": 120.3}
{"angle": "N3-C2-N10", "value_degrees": 114.3}
{"angle": "C2-N3-C4", "value_degrees": 127.5}
{"angle": "N3-C4-C5", "value_degrees": 116.3}
{"angle": "N3-C4-C9", "value_degrees": 124.2}
{"angle": "C5-C4-C9", "value_degrees": 119.5}
{"angle": "C4-C5-C6", "value_degrees": 120.4}
{"angle": "C5-C6-C7", "value_degrees": 120.4}
{"angle": "C6-C7-C8", "value_degrees": 119.0}
{"angle": "C7-C8-C9", "value_degrees": 121.4}
{"angle": "C8-C9-C4", "value_degrees": 119.3}
{"angle": "C2-N10-C11", "value_degrees": 126.2}
{"angle": "N10-C11-C12", "value_degrees": 111.9}